**Computed tautomers (gas phase, 298.15 K, ±1.2 to 3 kJ/mol)**

| tautomer A | tautomer B | ΔH (A to B) (kJ/mol) | ΔG (A to B) (kJ/mol) |
| --- | --- | --- | --- |
| FC1=CCC(=S)C=C1 | Fc1ccc(S)cc1 | -104.8 | -106.6 |
| N#CC=C(O)F | N#CCC(=O)F | -58.3 | -60.7 |
| OC1=CCC(Cc2ccccc2)N1 | O=C1CCC(Cc2ccccc2)N1 | -111.2 | -112.2 |
| OC1=NC(Cc2ccccc2)CC1 | O=C1CCC(Cc2ccccc2)N1 | -46.4 | -49.2 |
| CCCOC(=O)NC=CO | CCCOC(=O)NCC=O | -18.1 | -22.4 |
| CCCOC(O)=NC=CO | CCCOC(=O)NCC=O | -88.1 | -90.4 |
| CCCOC(O)=NCC=O | CCCOC(=O)NCC=O | -85.2 | -89.1 |
| C=Cc1cc(OC(=C)O)on1 | C=Cc1cc(OC(C)=O)on1 | -110.3 | -111.4 |
| C=C(O)OCC#CCO | CC(=O)OCC#CCO | -108.6 | -111.3 |
| C=C(O)OC1CCN(CO)C1 | CC(=O)OC1CCN(CO)C1 | -108.8 | -109.4 |
| C#CCNC(O)=CCc1ccccc1 | C#CCNC(=O)CCc1ccccc1 | -104.4 | -105.2 |
| C#CCN=C(O)CCc1ccccc1 | C#CCNC(=O)CCc1ccccc1 | -60.1 | -62.5 |
| C=C(O)CCCSC | CSCCCC(C)=O | -55.5 | -53.5 |
| CSCCC=C(C)O | CSCCCC(C)=O | -42.3 | -42.5 |
| CC(CN(C)C)OC(=O)C=CO | CC(CN(C)C)OC(=O)CC=O | 10.7 | 6.4 |
| C=CN=C1CC=CO1 | C=CNc1ccco1 | -15.2 | -18.2 |
| CC=Nc1ccco1 | C=CNc1ccco1 | 31.4 | 28.2 |
| C#CN1CC(C(C)(C)C)C=C1O | C#CN1CC(C(C)(C)C)CC1=O | -95.9 | -96.4 |